**Tautomers, calculated (isolated molecules, 298.15 K, ±0.018 eV)**

| tautomer A | tautomer B | ΔH (A to B) (eV) | ΔG (A to B) (eV) |
| --- | --- | --- | --- |
| CCC(=O)C=CCO | CC=C(O)C=CCO | 0.389 | 0.377 |
| CN(C)CC(=O)CCO | CN(C)C=C(O)CCO | 0.271 | 0.263 |
| CN(C)CC(=O)CCO | CN(C)CC(O)=CCO | 0.385 | 0.361 |
| NCC(N)CC(=O)O | NCC(N)C=C(O)O | 0.870 | 0.862 |
| CCC(=O)SCC1CC1 | CC=C(O)SCC1CC1 | 0.801 | 0.803 |
| N#CCSC[N+](=O)[O-] | N#CCSC=[N+]([O-])O | 0.469 | 0.465 |
| CSCCC(C)[N+](=O)[O-] | CSCCC(C)=[N+]([O-])O | 0.456 | 0.453 |